Enthalpies of isomers (computed, gas phase, 298.15 K)

C9H9NS (±0.9 kJ/mol)

isomer,enthalpy above the lowest of these (kJ/mol)
C=C[C@@H](C#CC)S/C=C\C#N,0.0
C=C[C@@H](C#CC)S/C=C/C#N,0.7

C12H14FNO2 (±1.1 kJ/mol)

isomer,enthalpy above the lowest of these (kJ/mol)
CO/C(Cc1ccc(F)cc1)=N/CC(C)=O,0.0
CO/C(Cc1ccc(F)cc1)=N\CC(C)=O,15.4

C8H11NO4 (±1 kJ/mol)

isomer,enthalpy above the lowest of these (kJ/mol)
CC(=O)NCOC(=O)/C=C/[C@@H]1CO1,0.0
CC(=O)NCOC(=O)/C=C\[C@@H]1CO1,3.7

C13H22F2OS (±3 kJ/mol)

isomer,enthalpy above the lowest of these (kJ/mol)
OCC[C@@H]1CCCC[C@]2(C(F)F)CSCC[C@H]12,0.0
CCO[C@@H](SC1CCCCC1)[C@@H]1C[C@H]1C(F)F,77.5

C15H28O3S (±3 kJ/mol)

isomer,enthalpy above the lowest of these (kJ/mol)
CC/C=C/[C@@]1(S(C)(=O)=O)CC[C@H](C(C)(C)C)[C@H]1CO,0.0
CO[C@@H]1[C@H](CCO)CCC[C@@H]1OCC1CCSCC1,19.4

C9H7N3O4S (±3 kJ/mol)

isomer,enthalpy above the lowest of these (kJ/mol)
COC(=O)c1coc(C(=O)Nc2nncs2)c1,0.0
COC(=O)c1sccc1NC(=O)c1ncon1,0.1
COc1csc(OC(=O)Oc2cnccn2)n1,35.1
O=C(Oc1nnns1)c1ccc(OCO)cc1,83.1
NS(=O)(=O)c1cccc(C(=O)c2ncno2)c1,87.4
O=C(CNO)c1cc(C(=O)O)c2snnc2c1,91.5
C#Cc1cc(C(=O)O)c(S)c([N+](=O)[O-])c1NN,399.0

C5H7NO4S (±0.9 kJ/mol)

isomer,enthalpy above the lowest of these (kJ/mol)
CS/C=N/OC(=O)CC(=O)O,0.0
CS/C=N\OC(=O)CC(=O)O,3.8

C18H31FO (±1.3 kJ/mol)

isomer,enthalpy above the lowest of these (kJ/mol)
CCO[C@@H]1C[C@@H](F)CC[C@H]1[C@@H](C)[C@@H]1C[C@H]2CCC[C@H]2C1,0.0
CCO[C@@H]1C[C@@H](F)CC[C@@H]1[C@H](C)C1C[C@H]2CCC[C@@H]2C1,18.7
CCO[C@@H]1C[C@@H](F)CC[C@@H]1[C@H](C)C1C[C@@H]2CCC[C@H]2C1,20.4
CCO[C@@H]1C[C@@H](F)CC[C@@H]1[C@@H](C)C1C[C@H]2CCC[C@@H]2C1,38.4